# Conformers, computed (isolated molecules, atoms numbered as in the SMILES, hydrogens last, ±0.004 eV)

## CO[C@@H]1CC[C@H](C=O)C[C@H]1C(C)(C)C

conformer: shape, ΔE (eV)
- 1: C1-O2-C3-C4 -78°; C5-C6-C7-O8 10°; C9-C10-C11-C12 82°; O2 on C3 equatorial; C7 on C6 axial; C11 on C10 equatorial, 0.000
- 2: C1-O2-C3-C4 -164°; C5-C6-C7-O8 -152°; C9-C10-C11-C12 73°, 0.045
- 3: C1-O2-C3-C4 53°; C5-C6-C7-O8 -134°; C9-C10-C11-C12 -42°; O2 on C3 equatorial; C7 on C6 axial; C11 on C10 equatorial, 0.060
- 4: C1-O2-C3-C4 -79°; C5-C6-C7-O8 112°; C9-C10-C11-C12 -156°; O2 on C3 equatorial; C7 on C6 axial; C11 on C10 equatorial, 0.110
- 5: C1-O2-C3-C4 -152°; C5-C6-C7-O8 123°; C9-C10-C11-C12 -40°; O2 on C3 axial; C7 on C6 equatorial; C11 on C10 axial, 0.110

## CP(C)[C@@H]1C[C@H]2CCS[C@@H]2[C@H](CCc2nccc3ccccc23)C1

- 1: C1-P2-C4-C5 -173°; C10-C11-C12-C13 -179°; C11-C12-C13-C14 -57°; C12-C13-C14-N15 103°, 0.000
- 2: C1-P2-C4-C5 -174°; C10-C11-C12-C13 167°; C11-C12-C13-C14 64°; C12-C13-C14-N15 -110°, 0.033
- 3: C1-P2-C4-C5 -43°; C10-C11-C12-C13 -59°; C11-C12-C13-C14 -173°; C12-C13-C14-N15 96°, 0.033
- 4: C1-P2-C4-C5 61°; C10-C11-C12-C13 -180°; C11-C12-C13-C14 -56°; C12-C13-C14-N15 105°, 0.037

## O=C(OCCN(CO)c1nccnn1)c1cc[nH]c1

- 1: O1-C2-O3-C4 4°; C2-O3-C4-C5 98°; O3-C4-C5-N6 -58°; C4-C5-N6-C7 95°; C5-N6-C7-O8 116°; hydrogen bond O8-H···N14 2.21 Å, 0.000
- 2: O1-C2-O3-C4 -1°; C2-O3-C4-C5 99°; O3-C4-C5-N6 -61°; C4-C5-N6-C7 102°; C5-N6-C7-O8 -99°; hydrogen bond O8-H···N14 2.24 Å, 0.002
- 3: O1-C2-O3-C4 0°; C2-O3-C4-C5 81°; O3-C4-C5-N6 -175°; C4-C5-N6-C7 97°; C5-N6-C7-O8 98°; hydrogen bond O8-H···N14 2.30 Å, 0.045
- 4: O1-C2-O3-C4 1°; C2-O3-C4-C5 177°; O3-C4-C5-N6 -62°; C4-C5-N6-C7 93°; C5-N6-C7-O8 110°; hydrogen bond O8-H···N10 2.29 Å, 0.052
- 5: O1-C2-O3-C4 2°; C2-O3-C4-C5 171°; O3-C4-C5-N6 -62°; C4-C5-N6-C7 91°; C5-N6-C7-O8 112°; hydrogen bond O8-H···N10 2.27 Å, 0.054

## CO[C@H]1C=C[C@@H]([N+](=O)[O-])C=C1

- 1: C1-O2-C3-C4 -63°; C5-C6-N7-O8 61°, 0.000
- 2: C1-O2-C3-C4 159°; C5-C6-N7-O8 -114°, 0.084

## CO[C@H]1C=C[C@H]([N+](=O)[O-])C=C1

- 1: C1-O2-C3-C4 -63°; C5-C6-N7-O8 118°, 0.000
- 2: C1-O2-C3-C4 158°; C5-C6-N7-O8 114°, 0.029

## N#C[C@@H]1CCC[C@@H](CN)N1

- 1: C6-C7-C8-N9 -180°; C7-C8-N9-H21 50°; C2 on C3 axial; C8 on C7 equatorial, 0.000
- 2: C6-C7-C8-N9 57°; C7-C8-N9-H21 176°; C2 on C3 axial; C8 on C7 equatorial, 0.002
- 3: C6-C7-C8-N9 -66°; C7-C8-N9-H21 -71°; C2 on C3 axial; C8 on C7 equatorial, 0.011
- 4: C6-C7-C8-N9 64°; C7-C8-N9-H21 -85°; C2 on C3 axial; C8 on C7 equatorial, 0.042
- 5: C6-C7-C8-N9 -174°; C7-C8-N9-H21 68°; C2 on C3 axial; C8 on C7 equatorial, 0.074